# Reaction enthalpies from bond strengths, calculated (isolated molecules, 298.15 K, bond dissociation enthalpies in kcal/mol, machine-learned potential, ±0.5 kcal/mol)

C=Cc1ccc(C(C)(C)C)o1 + hydrogen fluoride (F) -> fluoromethane (CF) + C=Cc1ccc(C(C)C)o1: ΔH 16.7 kcal/mol
  broken: C-C in C=Cc1ccc(C(C)(C)C)o1 71.1, F-H in hydrogen fluoride (F) 136.3
  formed: C-F in fluoromethane (CF) 110.3, C-H in C=Cc1ccc(C(C)C)o1 80.4